Calculated conformers (gas phase, atoms numbered as in the SMILES, hydrogens last, from a machine-learned potential, ±0.004 eV):

CC(C)[C@H]1[C@@H](Sc2ccns2)SC[C@H]1/C=N\O:

conformer: shape, ΔE (eV)
1: C1-C2-C4-C5 179°; C4-C5-S6-C7 -176°; C5-S6-C7-C8 -92°; C13-C14-C15-N16 -121°; C15-N16-O17-H33 179°, 0.000
2: C1-C2-C4-C5 58°; C4-C5-S6-C7 -174°; C5-S6-C7-C8 91°; C13-C14-C15-N16 -120°; C15-N16-O17-H33 179°, 0.019
3: C1-C2-C4-C5 -172°; C4-C5-S6-C7 -90°; C5-S6-C7-C8 -66°; C13-C14-C15-N16 -112°; C15-N16-O17-H33 180°, 0.044
4: C1-C2-C4-C5 -175°; C4-C5-S6-C7 69°; C5-S6-C7-C8 71°; C13-C14-C15-N16 -74°; C15-N16-O17-H33 -178°, 0.096
5: C1-C2-C4-C5 -177°; C4-C5-S6-C7 69°; C5-S6-C7-C8 -111°; C13-C14-C15-N16 -116°; C15-N16-O17-H33 179°, 0.099

c1ccc(Oc2cc(Cc3nnsn3)c3ccccc3c2)cc1:

1: C3-C4-O5-C6 -156°; C4-O5-C6-C7 50°; C7-C8-C9-C10 -102°; C8-C9-C10-N11 68°, 0.000
2: C3-C4-O5-C6 -113°; C4-O5-C6-C7 -171°; C7-C8-C9-C10 -107°; C8-C9-C10-N11 -116°, 0.006
3: C3-C4-O5-C6 152°; C4-O5-C6-C7 -52°; C7-C8-C9-C10 -107°; C8-C9-C10-N11 -121°, 0.016
4: C3-C4-O5-C6 -24°; C4-O5-C6-C7 -60°; C7-C8-C9-C10 -107°; C8-C9-C10-N11 -119°, 0.017
5: C3-C4-O5-C6 153°; C4-O5-C6-C7 -55°; C7-C8-C9-C10 -104°; C8-C9-C10-N11 68°, 0.021